**Calculated proton affinities (gas phase, 298.15 K, ±0.6 kcal/mol)**

CC(C)(C)C(CC(F)(F)F)C(=O)NCCO:

{"ion_formed": "CC(C)(C)C(CC(F)(F)F)C(=[OH+])NCCO", "atom": "O", "proton_affinity_kcal_per_mol": 216.5}

CC(C)(C)C(C[N+](=O)[O-])C(=O)NCC=O:

{"ion_formed": "CC(C)(C)C(C[N+](=O)[O-])C(=[OH+])NCC=O", "atom": "O", "proton_affinity_kcal_per_mol": 214.8}

CC(C)(C)CC(O)C(=O)NCF:

{"ion_formed": "CC(C)(C)CC(O)C(=[OH+])NCF", "atom": "O", "proton_affinity_kcal_per_mol": 209.8}

CC(C)(C)CC(S)C(=O)NCCc1ccccc1:

{"ion_formed": "CC(C)(C)CC(S)C(=[OH+])NCCc1ccccc1", "atom": "O", "proton_affinity_kcal_per_mol": 220.9}

CC(C)(C)CNC(=O)C(C=O)CC=O:

{"ion_formed": "CC(C)(C)CNC(=[OH+])C(C=O)CC=O", "atom": "O", "proton_affinity_kcal_per_mol": 219.4}

CC(C)(C)CNC(=O)C(CC(C)(C)C)C(F)(F)F:

{"ion_formed": "CC(C)(C)CNC(=[OH+])C(CC(C)(C)C)C(F)(F)F", "atom": "O", "proton_affinity_kcal_per_mol": 213.6}